# Calculated electron affinities of radicals (isolated molecules, 298.15 K, ±2 kJ/mol)

| radical | anion | electron affinity (kJ/mol) |
| --- | --- | --- |
| COc1ncccc1[O] | COc1ncccc1[O-] | 221.4 |
| COc1ncccc1[S] | COc1ncccc1[S-] | 233.5 |